Calculated isomers (isolated molecules, 298.15 K)

**C6H10O2S (±0.4 kcal/mol)**

isomer	enthalpy above the lowest of these (kcal/mol)
C=C[C@H](C)OC(=O)CS	12.6
CC(C)C(=S)CC(=O)O	0.0

**C15H15NO2 (±0.3 kcal/mol)**

isomer	enthalpy above the lowest of these (kcal/mol)
COC(=O)[C@H]1C=CCC[C@@H]1c1ccc(C#N)cc1	0.0
COC(=O)[C@H]1C=CCC[C@H]1c1ccc(C#N)cc1	1.1

**C4H8FNO (±0.17 kcal/mol)**

isomer	enthalpy above the lowest of these (kcal/mol)
N/C=C\[C@H](O)CF	0.0
N/C=C/[C@H](O)CF	1.2